Vibrations (computed, isolated molecules, harmonic)

O=C(Nc1[nH]cc2cnccc12)N[C@@]12CCCCC[C@H]1CCC2, C18H24N4O:

Vibrational wavenumbers, cm⁻¹: 11, 27, 36, 46, 70, 82, 100, 132, 152, 193, 209, 220, 233, 246, 286, 291, 332, 359, 374, 383, 405, 419, 429, 443, 448, 485, 496, 546, 562, 585, 602, 614, 623, 640, 650, 674, 730, 752, 770, 778, 782, 787, 802, 815, 826, 848, 854, 875, 909, 916, 933, 942, 944, 973, 979, 995, 1019, 1027, 1040, 1048, 1060, 1091, 1097, 1098, 1112, 1128, 1136, 1141, 1166, 1196, 1202, 1233, 1243, 1247, 1250, 1256, 1267, 1276, 1295, 1299, 1316, 1323, 1338, 1341, 1346, 1362, 1378, 1381, 1383, 1388, 1396, 1396, 1398, 1407, 1423, 1452, 1482, 1488, 1491, 1493, 1495, 1499, 1501, 1511, 1515, 1518, 1556, 1564, 1586, 1672, 1764, 2999, 3015, 3017, 3021, 3024, 3034, 3040, 3046, 3050, 3058, 3065, 3066, 3072, 3086, 3088, 3110, 3133, 3151, 3184, 3201, 3273, 3617, 3630, 3651
Zero-point energy: 1066.7 kJ/mol
Entropy at 298.15 K (vibrations below 60 cm^-1 counted as 60): 603.3 J/(mol K)
Rotational constants (GHz): 0.388, 0.217, 0.207

O=C(Nc1[nH]nnc1/N=C/c1ccc2cocc2c1)[C@@H]1CCNC1, C16H16N6O2:

Vibrational wavenumbers, cm⁻¹: 12, 22, 23, 38, 42, 61, 80, 105, 132, 180, 196, 203, 207, 224, 270, 300, 313, 321, 351, 357, 410, 430, 443, 538, 558, 566, 595, 604, 617, 618, 637, 641, 693, 712, 731, 735, 745, 756, 760, 767, 776, 815, 822, 854, 856, 865, 888, 904, 907, 943, 953, 956, 988, 994, 1003, 1019, 1030, 1044, 1069, 1074, 1076, 1131, 1150, 1172, 1180, 1197, 1207, 1216, 1242, 1243, 1251, 1262, 1274, 1309, 1311, 1322, 1342, 1350, 1357, 1364, 1373, 1384, 1408, 1419, 1453, 1471, 1489, 1498, 1509, 1514, 1535, 1555, 1572, 1598, 1651, 1681, 1689, 1734, 3051, 3058, 3060, 3072, 3090, 3122, 3124, 3134, 3182, 3191, 3216, 3286, 3291, 3502, 3622, 3634
Zero-point energy: 830.7 kJ/mol
Entropy at 298.15 K (vibrations below 60 cm^-1 counted as 60): 615.2 J/(mol K)
Rotational constants (GHz): 0.461, 0.084, 0.072

O=C(Nc1[nH]nnc1/N=C\c1ccc2cocc2c1)[C@@H]1CCNC1, C16H16N6O2:

Vibrational wavenumbers, cm⁻¹: 12, 20, 30, 52, 65, 82, 94, 100, 136, 162, 183, 219, 229, 243, 253, 304, 325, 360, 386, 399, 414, 435, 487, 524, 561, 586, 608, 616, 621, 639, 655, 687, 713, 718, 736, 746, 753, 756, 763, 786, 798, 811, 819, 842, 873, 881, 898, 907, 908, 934, 941, 956, 964, 979, 997, 1013, 1034, 1045, 1065, 1075, 1104, 1130, 1159, 1179, 1181, 1193, 1213, 1229, 1240, 1246, 1249, 1263, 1270, 1287, 1302, 1312, 1315, 1320, 1354, 1357, 1362, 1400, 1412, 1433, 1438, 1456, 1502, 1510, 1517, 1527, 1534, 1554, 1568, 1596, 1660, 1682, 1688, 1731, 2987, 2994, 3078, 3101, 3102, 3108, 3125, 3136, 3176, 3194, 3222, 3285, 3290, 3413, 3549, 3629
Zero-point energy: 831.8 kJ/mol
Entropy at 298.15 K (vibrations below 60 cm^-1 counted as 60): 603.8 J/(mol K)
Rotational constants (GHz): 0.626, 0.096, 0.089

O=C(Nc1c(Cl)noc1C(F)F)c1c(F)cccc1C(F)(F)F, C12H5ClF6N2O2:

Vibrational wavenumbers, cm⁻¹: 13, 35, 48, 51, 58, 79, 80, 101, 122, 138, 155, 190, 210, 240, 258, 265, 295, 329, 336, 372, 373, 417, 421, 465, 491, 499, 528, 537, 545, 571, 592, 603, 645, 654, 669, 694, 729, 752, 778, 797, 826, 844, 916, 930, 931, 990, 1003, 1012, 1081, 1120, 1132, 1149, 1153, 1196, 1203, 1213, 1227, 1269, 1282, 1303, 1325, 1352, 1380, 1395, 1433, 1492, 1498, 1520, 1581, 1636, 1662, 1698, 1762, 3158, 3206, 3222, 3230, 3620
Zero-point energy: 437.2 kJ/mol
Entropy at 298.15 K (vibrations below 60 cm^-1 counted as 60): 615.4 J/(mol K)
Rotational constants (GHz): 0.341, 0.182, 0.127

O=C(Nc1c(O)nsc1OC(F)(F)F)[C@@H](O)CSC1NCCN1, C10H13F3N4O4S2:

Vibrational wavenumbers, cm⁻¹: 12, 21, 40, 46, 52, 67, 73, 84, 99, 108, 136, 158, 172, 182, 211, 228, 255, 292, 316, 323, 342, 353, 375, 395, 401, 431, 451, 464, 511, 534, 570, 600, 630, 632, 658, 675, 694, 699, 726, 756, 760, 760, 791, 824, 842, 848, 870, 881, 891, 909, 930, 940, 950, 999, 1006, 1015, 1054, 1102, 1122, 1131, 1146, 1163, 1217, 1229, 1235, 1244, 1248, 1259, 1263, 1275, 1294, 1296, 1313, 1329, 1344, 1357, 1378, 1388, 1427, 1445, 1455, 1460, 1493, 1510, 1537, 1538, 1615, 1680, 1725, 3045, 3050, 3055, 3082, 3088, 3100, 3126, 3150, 3214, 3408, 3468, 3550, 3720
Zero-point energy: 683.8 kJ/mol
Entropy at 298.15 K (vibrations below 60 cm^-1 counted as 60): 652.1 J/(mol K)
Rotational constants (GHz): 0.284, 0.179, 0.127

O=C(Nc1c([N+](=O)[O-])noc1NC(F)F)[C@@H]1CO1, C7H6F2N4O5:

Vibrational wavenumbers, cm⁻¹: 28, 43, 50, 57, 69, 92, 104, 121, 140, 193, 240, 262, 283, 329, 338, 374, 408, 468, 506, 524, 564, 600, 615, 648, 682, 686, 731, 755, 778, 793, 844, 850, 867, 908, 954, 1005, 1034, 1061, 1082, 1099, 1140, 1164, 1172, 1185, 1239, 1257, 1282, 1343, 1389, 1396, 1404, 1408, 1456, 1506, 1529, 1544, 1602, 1616, 1731, 1741, 3122, 3153, 3186, 3226, 3416, 3565
Zero-point energy: 412.5 kJ/mol
Entropy at 298.15 K (vibrations below 60 cm^-1 counted as 60): 542.7 J/(mol K)
Rotational constants (GHz): 0.495, 0.318, 0.204